Calculated geometry and vibrations of COCc1ccc(P(C)C)cc1, C10H15OP (gas phase, Å, at the energy minimum)

27
COCc1ccc(P(C)C)cc1
H -3.434 2.846 -1.762
H -1.997 2.429 -0.803
C 0.428 -1.063 3.395
C 1.054 1.123 -1.148
O -2.172 1.574 -2.690
C 0.981 -0.452 0.693
H 2.092 -3.490 2.664
H -1.856 3.554 -2.172
H 1.569 1.917 -1.675
P 1.805 -1.137 2.179
H -0.796 -1.674 0.751
C -0.264 -0.890 0.226
H 2.411 -3.149 0.962
H -0.486 -1.528 3.024
H 2.591 0.915 0.341
C 1.743 -2.933 1.794
C -0.178 0.678 -1.610
H -0.244 2.151 -3.162
C -0.835 -0.336 -0.909
C 1.631 0.560 -0.011
H 0.738 -1.578 4.304
C -0.805 1.261 -2.852
H -1.802 -0.675 -1.257
C -2.366 2.657 -1.806
H 0.738 -3.272 1.539
H 0.221 -0.024 3.648
H -0.766 0.536 -3.665

Vibrational wavenumbers, cm⁻¹: 24, 37, 64, 105, 132, 167, 193, 205, 220, 235, 255, 303, 334, 388, 391, 408, 474, 534, 642, 662, 694, 723, 737, 812, 828, 848, 862, 889, 916, 954, 968, 976, 994, 1024, 1040, 1116, 1129, 1148, 1185, 1200, 1220, 1240, 1296, 1314, 1316, 1329, 1344, 1394, 1430, 1465, 1467, 1477, 1478, 1480, 1497, 1501, 1517, 1534, 1609, 1649, 2996, 3000, 3029, 3031, 3061, 3088, 3116, 3116, 3129, 3130, 3142, 3166, 3168, 3184, 3189
Zero-point energy: 142.8 kcal/mol
Entropy at 298.15 K (vibrations below 60 cm^-1 counted as 60): 483.0 J/(mol K)
Rotational constants (GHz): 2.021, 0.363, 0.353